Conformers, calculated (gas phase, atoms numbered as in the SMILES, hydrogens last, ±0.004 eV):

**CP(C)[C@@H]1C=CCC[C@@H]1Br**

conformer: shape | ΔE (eV)
1: C1-P2-C4-C5 -39° | 0.000
2: C1-P2-C4-C5 -177° | 0.009
3: C1-P2-C4-C5 -69° | 0.015
4: C1-P2-C4-C5 165° | 0.113
5: C1-P2-C4-C5 95° | 0.176

**CP(C)[C@@H]1C=CCC[C@H]1Br**

1: C1-P2-C4-C5 -57° | 0.000
2: C1-P2-C4-C5 34° | 0.048
3: C1-P2-C4-C5 41° | 0.097
4: C1-P2-C4-C5 -56° | 0.118
5: C1-P2-C4-C5 170° | 0.127

**COC(=O)n1cnnn1**

1: C1-O2-C3-O4 0°; O2-C3-N5-C6 -180° | 0.000
2: C1-O2-C3-O4 0°; O2-C3-N5-C6 -1° | 0.052

13
COC(=O)n1cnnn1 conformer 1, 0.000 eV
C -1.8752 -0.8307 1.4354
O -1.0745 -0.6409 0.2542
C -0.0147 0.1119 0.4450
O 0.3477 0.6357 1.4593
N 0.7189 0.2582 -0.7560
C 1.8638 0.9574 -0.9244
N 2.2357 0.8670 -2.1688
N 1.2823 0.0860 -2.7801
N 0.3776 -0.2820 -1.9553
H -1.2846 -1.3102 2.2099
H -2.2409 0.1274 1.7916
H -2.6924 -1.4662 1.1197
H 2.3563 1.4863 -0.1303

13
COC(=O)n1cnnn1 conformer 2, 0.052 eV
C -1.0167 2.1637 0.1132
O -0.1408 1.0269 0.2288
C -0.6257 -0.0778 -0.3291
O -1.6674 -0.2130 -0.8870
N 0.3208 -1.1176 -0.1561
C 1.5370 -1.1135 0.4394
N 2.0537 -2.3051 0.3555
N 1.1201 -3.0621 -0.3143
N 0.0906 -2.3713 -0.6228
H -1.1930 2.3880 -0.9343
H -0.4937 2.9756 0.6021
H -1.9603 1.9538 0.6072
H 1.9754 -0.2477 0.8974

**O=C(O)[C@@H](N[SiH3])C(F)F**

1: O1-C2-O3-H10 180°; O1-C2-C4-N5 -169°; C2-C4-N5-Si6 -136°; C2-C4-C7-F8 -74° | 0.000
2: O1-C2-O3-H10 -1°; O1-C2-C4-N5 -7°; C2-C4-N5-Si6 -165°; C2-C4-C7-F8 180° | 0.000
3: O1-C2-O3-H10 0°; O1-C2-C4-N5 -4°; C2-C4-N5-Si6 -93°; C2-C4-C7-F8 -68° | 0.049
4: O1-C2-O3-H10 179°; O1-C2-C4-N5 -166°; C2-C4-N5-Si6 83°; C2-C4-C7-F8 171° | 0.079

16
O=C(O)[C@@H](N[SiH3])C(F)F conformer 1, 0.000 eV
O 2.2018 -1.8086 -0.7086
C 1.3260 -1.0344 -0.9766
O 0.9887 -0.7077 -2.2220
C 0.5205 -0.3057 0.1093
N -0.6389 0.3810 -0.4252
Si -1.0421 1.9969 0.0740
C 0.1649 -1.2986 1.2000
F -0.8191 -2.1191 0.7395
F -0.3410 -0.6366 2.2690
H 0.2525 -0.0751 -2.1396
H 1.2104 0.4188 0.5491
H -1.4167 -0.2571 -0.5381
H -2.1021 2.4651 -0.8327
H 0.1937 2.7836 -0.0819
H -1.5057 2.1050 1.4696
H 1.0071 -1.9075 1.5140

16
O=C(O)[C@@H](N[SiH3])C(F)F conformer 2, 0.000 eV
O -2.4467 -0.6991 -0.2612
C -1.8083 0.2358 0.1311
O -2.3486 1.4142 0.4920
C -0.2969 0.2657 0.2589
N 0.2463 -1.0317 0.0114
Si 1.8420 -1.5408 0.3930
C 0.2423 1.3463 -0.6784
F 1.5935 1.3818 -0.5622
F -0.0463 1.0315 -1.9636
H -3.3019 1.3368 0.3582
H -0.0576 0.6062 1.2712
H -0.3484 -1.5891 -0.5815
H 1.8026 -3.0052 0.5561
H 2.2067 -0.8710 1.6568
H 2.8716 -1.2202 -0.6143
H -0.1502 2.3389 -0.4675

16
O=C(O)[C@@H](N[SiH3])C(F)F conformer 3, 0.049 eV
O -0.3181 -2.0913 -0.7736
C 0.5618 -1.3953 -0.3559
O 1.8560 -1.7720 -0.3064
C 0.3821 0.0196 0.1885
N -0.9606 0.4973 0.0787
Si -1.5099 1.4117 -1.2710
C 0.8737 0.0579 1.6321
F 0.0290 -0.6755 2.4054
F 0.8491 1.3253 2.0924
H 1.8990 -2.6719 -0.6545
H 1.0585 0.6679 -0.3746
H -1.6210 -0.1168 0.5307
H -2.8592 1.9011 -0.9479
H -1.5623 0.6583 -2.5435
H -0.5570 2.5235 -1.4529
H 1.8790 -0.3398 1.7525

16
O=C(O)[C@@H](N[SiH3])C(F)F conformer 4, 0.079 eV
O 1.2654 -2.4321 0.5957
C 1.1839 -1.4076 -0.0217
O 1.5761 -1.2821 -1.2878
C 0.6693 -0.1079 0.6146
N 0.3513 0.9084 -0.3699
Si -1.1314 1.0715 -1.2830
C -0.4665 -0.4424 1.5623
F -0.7987 0.6611 2.2752
F -1.5633 -0.7901 0.8339
H 1.3811 -0.3617 -1.5364
H 1.4914 0.2458 1.2397
H 0.7812 1.7910 -0.1413
H -1.4022 -0.2156 -1.9394
H -0.8061 2.1099 -2.2775
H -2.3017 1.5081 -0.5052
H -0.2300 -1.2562 2.2409

**C[Si](C)(C)CSC(=O)CCCO**

1: C1-Si2-C5-S6 -63°; Si2-C5-S6-C7 -96°; C5-S6-C7-O8 -3°; S6-C7-C9-C10 -104°; C7-C9-C10-C11 -51°; hydrogen bond O12-H···O8 2.14 Å | 0.000
2: C1-Si2-C5-S6 63°; Si2-C5-S6-C7 -96°; C5-S6-C7-O8 1°; S6-C7-C9-C10 -157°; C7-C9-C10-C11 76° | 0.025
3: C1-Si2-C5-S6 64°; Si2-C5-S6-C7 90°; C5-S6-C7-O8 5°; S6-C7-C9-C10 -152°; C7-C9-C10-C11 68° | 0.069
4: C1-Si2-C5-S6 63°; Si2-C5-S6-C7 92°; C5-S6-C7-O8 4°; S6-C7-C9-C10 96°; C7-C9-C10-C11 69° | 0.080
5: C1-Si2-C5-S6 65°; Si2-C5-S6-C7 91°; C5-S6-C7-O8 3°; S6-C7-C9-C10 107°; C7-C9-C10-C11 179° | 0.097

**C#CC/C(=C\C=C)C(=O)C(C)=O**

1: C2-C3-C4-C5 73°; C4-C5-C6-C7 178°; C3-C4-C8-O9 2°; C4-C8-C10-C11 -139° | 0.000
2: C2-C3-C4-C5 74°; C4-C5-C6-C7 179°; C3-C4-C8-O9 -4°; C4-C8-C10-C11 144° | 0.009
3: C2-C3-C4-C5 127°; C4-C5-C6-C7 179°; C3-C4-C8-O9 163°; C4-C8-C10-C11 143° | 0.027